Electron affinities of radicals, computed (isolated molecules, 298.15 K, from a machine-learned potential, ±0.5 kcal/mol)

| radical | anion | electron affinity (kcal/mol) |
| --- | --- | --- |
| C[N]Cc1ncsn1 | C[N-]Cc1ncsn1 | 25.3 |
| C[N]Cc1cnco1 | C[N-]Cc1cnco1 | 25.7 |
| C[N]CC1CN1C(=O)O | C[N-]CC1CN1C(=O)O | 27.2 |
| C[N]Cc1ccno1 | C[N-]Cc1ccno1 | 29.0 |
| C[N]Cc1ncns1 | C[N-]Cc1ncns1 | 34.6 |
| C[N]Cc1nnon1 | C[N-]Cc1nnon1 | 34.8 |
| C[N]Cc1nnc[nH]1 | C[N-]Cc1nnc[nH]1 | 36.2 |
| CNCC1=NN=C[N]1 | CNCc1nnc[n-]1 | 78.9 |
| CNCC1CN1C([O])=O | CNCC1CN1C(=O)[O-] | 84.0 |